Proton affinities, computed (isolated molecules, 298.15 K, from a machine-learned potential, ±2 kJ/mol):

**c1ccc(-c2cc(C3CCC3)no2)cc1**

{"ion_formed": "c1ccc(-c2cc(C3CCC3)[nH+]o2)cc1", "atom": "N", "proton_affinity_kj_per_mol": 915.1}

**c1ccc(-c2ccno2)cc1**

{"ion_formed": "c1ccc(-c2cc[nH+]o2)cc1", "atom": "N", "proton_affinity_kj_per_mol": 883.2}